## Isomers (computed, isolated molecules, 298.15 K)

### C13H23NS (±0.2 kcal/mol)

| isomer | ΔH relative to the lowest isomer listed (kcal/mol) |
| --- | --- |
| C1C[C@@H]2CCNCC[C@]23CCCS[C@@H]3C1 | 0.0 |
| C1C[C@@H]2CCNCC[C@@]23CCCS[C@H]3C1 | 2.1 |
| C1C[C@@H]2CCNCC[C@@]23CCCS[C@@H]3C1 | 4.4 |
| C1C[C@@H]2CCNCC[C@]23CCCS[C@H]3C1 | 5.1 |

### C11H10F2N2 (±0.2 kcal/mol)

| isomer | ΔH relative to the lowest isomer listed (kcal/mol) |
| --- | --- |
| C/N=C(\Cc1ccc(C#N)cc1)C(F)F | 0.0 |
| C/N=C(/Cc1ccc(C#N)cc1)C(F)F | 3.1 |

### C12H21NO (±0.2 kcal/mol)

| isomer | ΔH relative to the lowest isomer listed (kcal/mol) |
| --- | --- |
| C1CN[C@@H]2CCC[C@H]3CCC[C@]32OC1 | 0.0 |
| C1CN[C@@H]2CCC[C@@H]3CCC[C@@]32OC1 | 0.8 |
| C1CN[C@@H]2CCC[C@@H]3CCC[C@]32OC1 | 3.1 |
| C1CN[C@@H]2CCC[C@H]3CCC[C@@]32OC1 | 11.8 |

### C3H5BrClN (±0.16 kcal/mol)

| isomer | ΔH relative to the lowest isomer listed (kcal/mol) |
| --- | --- |
| C/N=C(\Br)CCl | 0.0 |
| C/N=C(/Br)CCl | 6.4 |

### C10H14O2 (±0.5 kcal/mol)

| isomer | ΔH relative to the lowest isomer listed (kcal/mol) |
| --- | --- |
| CO[C@@](C)(O)Cc1ccccc1 | 0.0 |
| CCc1cccc(OCCO)c1 | 8.3 |
| COCOCc1ccc(C)cc1 | 16.3 |
| C#CC[C@@H]1CC[C@@H](C(=O)OC)C1 | 31.8 |
| O=C(O)/C=C/[C@@H]1C[C@H]1C1CCC1 | 32.2 |
| O=C(CC(=O)C1CC1)C1CCC1 | 37.2 |
| C#CCC[C@@H](OC(C)=O)C1CC1 | 47.8 |
| C=CO[C@@H](/C=C/C(=C)C)[C@H]1CO1 | 72.3 |

### C9H10N2O3S2 (±0.3 kcal/mol)

| isomer | ΔH relative to the lowest isomer listed (kcal/mol) |
| --- | --- |
| O=S(=O)(Nc1ccncc1)[C@@H]1C[C@H]2S[C@H]2O1 | 0.0 |
| O=S(=O)(Nc1ccncc1)[C@@H]1C[C@@H]2S[C@@H]2O1 | 3.1 |

### C13H13NO (±0.2 kcal/mol)

| isomer | ΔH relative to the lowest isomer listed (kcal/mol) |
| --- | --- |
| C=C[C@@H](C)O/C=C\c1ccc(C#N)cc1 | 0.0 |
| C=C[C@@H](C)O/C=C/c1ccc(C#N)cc1 | 1.2 |

### C14H21NOS (±0.7 kcal/mol)

| isomer | ΔH relative to the lowest isomer listed (kcal/mol) |
| --- | --- |
| C[C@@H]1CCC[C@H](Cc2cccc(O)n2)[C@@H](S)C1 | 0.0 |
| c1csc(OC[C@@H]2CC[C@@H]3CCCCC[C@H]32)n1 | 17.3 |
| CC(C)(COc1cccnc1)[C@@H]1CCCSC1 | 19.3 |
| C=C[C@@H]1CC[C@H](Sc2nc(C(C)(C)C)co2)C1 | 27.9 |